## Bond lengths and angles, calculated (gas phase, atoms numbered as in the SMILES, hydrogens last)

### C=C[C@H]1CN(F)CCO1

| bond | length (Å) |
| --- | --- |
| C1=C2 | 1.330 |
| C2-C3 | 1.494 |
| C3-C4 | 1.528 |
| C4-N5 | 1.454 |
| N5-F6 | 1.435 |
| N5-C7 | 1.453 |
| C7-C8 | 1.519 |
| C8-O9 | 1.414 |
| O9-C3 | 1.413 |

| angle | value (degrees) |
| --- | --- |
| C1-C2-C3 | 124.4 |
| C2-C3-C4 | 110.5 |
| C2-C3-O9 | 109.9 |
| C4-C3-O9 | 109.9 |
| C3-C4-N5 | 107.3 |
| C4-N5-F6 | 104.6 |
| C4-N5-C7 | 109.4 |
| F6-N5-C7 | 104.7 |
| N5-C7-C8 | 106.7 |
| C7-C8-O9 | 111.0 |
| C8-O9-C3 | 110.8 |

### C=C[C@H]1C[C@H](C=O)[C@H]([N+](=O)[O-])[C@@]1(Cl)NC(=O)c1cc(O)ns1

| bond | length (Å) |
| --- | --- |
| C1=C2 | 1.332 |
| C2-C3 | 1.507 |
| C3-C4 | 1.532 |
| C4-C5 | 1.553 |
| C5-C6 | 1.518 |
| C6=O7 | 1.204 |
| C5-C8 | 1.534 |
| C8-N9 | 1.501 |
| N9=O10 | 1.213 |
| N9-O11 | 1.227 |
| C8-C12 | 1.536 |
| C12-Cl13 | 1.823 |
| C12-N14 | 1.422 |
| N14-C15 | 1.371 |
| C15=O16 | 1.215 |
| C15-C17 | 1.480 |
| C17:C18 | 1.370 |
| C18:C19 | 1.419 |
| C19-O20 | 1.343 |
| C19:N21 | 1.310 |
| N21:S22 | 1.647 |
| C12-C3 | 1.543 |
| S22:C17 | 1.707 |

| angle | value (degrees) |
| --- | --- |
| C1-C2-C3 | 125.9 |
| C2-C3-C4 | 114.8 |
| C2-C3-C12 | 109.9 |
| C4-C3-C12 | 102.3 |
| C3-C4-C5 | 107.1 |
| C4-C5-C6 | 108.1 |
| C4-C5-C8 | 103.7 |
| C6-C5-C8 | 118.1 |
| C5-C6-O7 | 121.6 |
| C5-C8-N9 | 116.5 |
| C5-C8-C12 | 107.2 |
| N9-C8-C12 | 112.7 |
| C8-N9-O10 | 119.1 |
| C8-N9-O11 | 115.9 |